Calculated conformers (isolated molecules, atoms numbered as in the SMILES, hydrogens last, ±0.4 kJ/mol)

O=C(C1CCCCC1)[C@@H]1C[C@H]2c3cscc3CS[C@H]2S1:

conformer: shape, relative energy (kJ/mol)
1: O1-C2-C3-C4 -91°; O1-C2-C9-C10 15°; C2 on C3 equatorial, 0.00
2: O1-C2-C3-C4 -136°; O1-C2-C9-C10 -3°; C2 on C3 equatorial, 5.53
3: O1-C2-C3-C4 66°; O1-C2-C9-C10 11°; C2 on C3 equatorial, 6.16
4: O1-C2-C3-C4 135°; O1-C2-C9-C10 28°; C2 on C3 equatorial, 6.62
5: O1-C2-C3-C4 -104°; O1-C2-C9-C10 9°, 18.18

C(=N\c1nnsn1)/c1cccc2c1CCN2:

1: C1-N2-C3-N4 24°; N2-C1-C8-C9 177°, 0.00
2: C1-N2-C3-N4 24°; N2-C1-C8-C9 1°, 3.84

C=CC[C@@H](N[C@@H]1CO1)C(=O)O:

1: C1-C2-C3-C4 104°; C2-C3-C4-N5 -60°; C3-C4-N5-C6 -83°; C4-N5-C6-C7 147°; C3-C4-C9-O10 37°; hydrogen bond O11-H···N5 1.95 Å, 0.00
2: C1-C2-C3-C4 -117°; C2-C3-C4-N5 62°; C3-C4-N5-C6 -153°; C4-N5-C6-C7 145°; C3-C4-C9-O10 76°; hydrogen bond O11-H···N5 1.96 Å, 3.23
3: C1-C2-C3-C4 -115°; C2-C3-C4-N5 64°; C3-C4-N5-C6 -169°; C4-N5-C6-C7 141°; C3-C4-C9-O10 -115°, 7.77
4: C1-C2-C3-C4 116°; C2-C3-C4-N5 -180°; C3-C4-N5-C6 -62°; C4-N5-C6-C7 152°; C3-C4-C9-O10 -77°, 9.04
5: C1-C2-C3-C4 -114°; C2-C3-C4-N5 64°; C3-C4-N5-C6 -147°; C4-N5-C6-C7 -87°; C3-C4-C9-O10 77°; hydrogen bond O11-H···N5 1.94 Å, 12.50

C#CCC/C(O)=C\COC:

1: C2-C3-C4-C5 68°; C3-C4-C5-O6 74°; C4-C5-O6-H16 -176°; C5-C7-C8-O9 -116°; C7-C8-O9-C10 72°, 0.00
2: C2-C3-C4-C5 179°; C3-C4-C5-O6 -69°; C4-C5-O6-H16 178°; C5-C7-C8-O9 111°; C7-C8-O9-C10 -72°, 1.29
3: C2-C3-C4-C5 68°; C3-C4-C5-O6 73°; C4-C5-O6-H16 -177°; C5-C7-C8-O9 -115°; C7-C8-O9-C10 -176°, 1.33
4: C2-C3-C4-C5 -178°; C3-C4-C5-O6 66°; C4-C5-O6-H16 -180°; C5-C7-C8-O9 -102°; C7-C8-O9-C10 -175°, 3.08
5: C2-C3-C4-C5 -177°; C3-C4-C5-O6 75°; C4-C5-O6-H16 -178°; C5-C7-C8-O9 66°; C7-C8-O9-C10 66°, 3.08